## Conformers (computed, gas phase, atoms numbered as in the SMILES, hydrogens last, machine-learned potential, ±0.4 kJ/mol)

### COC(=O)C1=CCC[C@H]1CO

conformer: shape, energy above the lowest (kJ/mol)
- 1: C1-O2-C3-O4 1°; O2-C3-C5-C6 -2°; C8-C9-C10-O11 -160°; C9-C10-O11-H23 -57°; hydrogen bond O11-H···O4 1.88 Å, 0.0
- 2: C1-O2-C3-O4 2°; O2-C3-C5-C6 15°; C8-C9-C10-O11 -167°; C9-C10-O11-H23 -40°; hydrogen bond O11-H···O4 1.88 Å, 3.7
- 3: C1-O2-C3-O4 0°; O2-C3-C5-C6 3°; C8-C9-C10-O11 -67°; C9-C10-O11-H23 -70°, 8.9
- 4: C1-O2-C3-O4 0°; O2-C3-C5-C6 2°; C8-C9-C10-O11 54°; C9-C10-O11-H23 174°, 9.2
- 5: C1-O2-C3-O4 0°; O2-C3-C5-C6 5°; C8-C9-C10-O11 -66°; C9-C10-O11-H23 -173°, 10.7

### COC(=O)C1=CCC[C@H]1F

- 1: C1-O2-C3-O4 -1°; O2-C3-C5-C6 177°, 0.0
- 2: C1-O2-C3-O4 0°; O2-C3-C5-C6 -5°, 0.1

### COC(=O)C1=CCC[C@H]1OC(C)=O

- 1: C1-O2-C3-O4 0°; O2-C3-C5-C6 -1°; C8-C9-O10-C11 -83°; C9-O10-C11-C12 -178°, 0.0
- 2: C1-O2-C3-O4 0°; O2-C3-C5-C6 179°; C8-C9-O10-C11 -83°; C9-O10-C11-C12 -179°, 0.3
- 3: C1-O2-C3-O4 0°; O2-C3-C5-C6 176°; C8-C9-O10-C11 -83°; C9-O10-C11-C12 -179°, 1.5
- 4: C1-O2-C3-O4 -1°; O2-C3-C5-C6 -16°; C8-C9-O10-C11 -83°; C9-O10-C11-C12 -176°, 2.8
- 5: C1-O2-C3-O4 -1°; O2-C3-C5-C6 162°; C8-C9-O10-C11 -80°; C9-O10-C11-C12 -179°, 4.5

### COC(=O)C1=CCC[C@H]1Oc1ccccc1

- 1: C1-O2-C3-O4 -2°; O2-C3-C5-C6 176°; C8-C9-O10-C11 -82°; C9-O10-C11-C12 -175°, 0.0
- 2: C1-O2-C3-O4 0°; O2-C3-C5-C6 -7°; C8-C9-O10-C11 -80°; C9-O10-C11-C12 3°, 0.3
- 3: C1-O2-C3-O4 0°; O2-C3-C5-C6 -4°; C8-C9-O10-C11 -107°; C9-O10-C11-C12 127°, 4.3

### COC(=O)C1=CCC[C@H]1P(C)C

- 1: C1-O2-C3-O4 -1°; O2-C3-C5-C6 -11°; C8-C9-P10-C11 177°, 0.0
- 2: C1-O2-C3-O4 -1°; O2-C3-C5-C6 -15°; C8-C9-P10-C11 60°, 1.0
- 3: C1-O2-C3-O4 -2°; O2-C3-C5-C6 166°; C8-C9-P10-C11 -62°, 4.5
- 4: C1-O2-C3-O4 -1°; O2-C3-C5-C6 -15°; C8-C9-P10-C11 -64°, 4.7

### COC(=O)C1=CCC[C@H]1[N+](=O)[O-]

- 1: C1-O2-C3-O4 -2°; O2-C3-C5-C6 -172°; C8-C9-N10-O11 -107°, 0.0
- 2: C1-O2-C3-O4 0°; O2-C3-C5-C6 4°; C8-C9-N10-O11 -96°, 0.4
- 3: C1-O2-C3-O4 0°; O2-C3-C5-C6 -1°; C8-C9-N10-O11 -81°, 0.5